Calculated geometry (gas phase, Å, at the energy minimum)

C=CCC/N=C/c1ccc(C)cc1, C12H15N

Rotational constants (GHz): 2.116, 0.295, 0.290

28
C=CCC/N=C/c1ccc(C)cc1 C12H15N
H -2.64 -1.34 3.02
H 1.35 2.45 -0.96
C -1.29 -1.03 -0.59
C -0.44 -0.78 0.49
C -3.12 -1.50 0.93
C -0.94 -0.89 1.79
H 1.56 -0.24 1.20
H -5.18 -0.97 1.18
H 2.57 4.43 -0.24
N 1.49 -0.32 -0.86
H -4.93 -2.51 0.36
C 2.42 2.51 -1.11
C 3.07 1.33 -1.76
H -3.26 -1.59 -1.21
C 3.08 3.60 -0.71
H -4.69 -2.39 2.11
H -0.89 -0.95 -1.59
H -0.28 -0.70 2.63
H 2.62 1.15 -2.74
C 2.89 0.05 -0.94
C 0.97 -0.42 0.29
C -4.56 -1.87 1.16
C -2.61 -1.39 -0.36
H 4.15 3.69 -0.85
H 4.13 1.52 -1.90
C -2.26 -1.25 2.00
H 3.42 -0.76 -1.44
H 3.33 0.18 0.06

C=CCC/N=C/c1ccc(Cl)cc1, C11H12ClN

Rotational constants (GHz): 2.048, 0.234, 0.228

25
C=CCC/N=C/c1ccc(Cl)cc1 C11H12ClN
N -0.23 1.28 0.21
H -0.17 0.07 2.46
C -2.03 2.03 -1.28
C 0.71 0.47 -0.06
H 0.09 2.21 -1.67
H 0.61 -1.69 4.05
C 2.13 -1.47 0.51
H -2.00 -0.17 -1.41
C 1.15 -0.56 0.89
H 1.24 0.51 -1.02
H 2.56 -1.41 -0.48
Cl 2.55 -3.73 3.77
H -2.72 1.48 -3.88
H 3.33 -3.16 1.10
C -2.19 0.72 -1.99
C 2.01 -2.52 2.66
H -2.32 2.84 -1.94
C 2.57 -2.45 1.39
C 1.02 -1.62 3.06
C -0.59 2.25 -0.81
C -2.52 0.60 -3.27
H -2.61 -0.36 -3.75
H -0.52 3.24 -0.36
H -2.68 2.06 -0.40
C 0.60 -0.64 2.17

C=CCC/N=C\c1ccc(Cl)cc1, C11H12ClN

Rotational constants (GHz): 1.474, 0.275, 0.265

25
C=CCC/N=C\c1ccc(Cl)cc1 C11H12ClN
C 1.65 -0.01 -0.50
N 1.02 -0.43 -1.53
C -0.39 -0.15 -1.72
C -1.05 -1.35 -2.40
H -0.53 -1.53 -3.34
C 0.45 2.40 2.81
C 0.33 1.93 0.46
C 1.68 0.57 1.89
H 2.37 -0.26 2.03
H -0.48 0.72 -2.37
H -1.98 -4.08 -0.45
C -0.04 2.71 1.54
H -0.01 -2.94 -1.30
H 1.69 1.10 3.98
H -0.91 0.07 -0.78
H -0.04 2.19 -0.52
H -2.09 -1.10 -2.63
Cl -0.01 3.37 4.16
H 2.69 -0.33 -0.42
C 1.19 0.84 0.62
C -1.00 -2.57 -1.55
C -2.07 -3.20 -1.08
H -0.69 3.56 1.42
H -3.07 -2.86 -1.31
C 1.31 1.33 2.99

C=CCC/N=C/c1ccc(N)cc1, C11H14N2

Rotational constants (GHz): 2.067, 0.300, 0.294

27
C=CCC/N=C/c1ccc(N)cc1 C11H14N2
H 4.20 -1.86 1.57
C -1.85 2.70 1.01
H 3.14 -2.78 -1.85
C -0.79 0.86 -0.14
H 4.77 -2.41 -0.10
C -2.96 1.91 1.29
C 2.28 -2.45 -1.28
C 1.63 -1.26 -2.00
C 0.36 0.33 -0.88
N 0.42 -0.86 -1.32
H 1.90 -1.82 0.80
H -4.90 1.94 1.91
H -3.84 -0.04 1.05
C 2.69 -2.11 0.12
H -1.83 3.73 1.36
H 1.55 -3.26 -1.26
H 1.37 -1.57 -3.01
H -1.92 -0.96 -0.22
C 3.95 -2.13 0.55
H -4.12 3.40 2.03
N -4.02 2.40 2.05
H 2.36 -0.43 -2.06
C -1.91 0.07 0.13
H 1.19 1.03 -1.03
C -2.98 0.58 0.84
H 0.08 2.80 0.10
C -0.78 2.18 0.31